Enthalpies of homolysis (calculated, isolated molecules, 298.15 K, from a machine-learned potential, ±1.9 kJ/mol)

**CC(C)C(Cl)CCF**

| bond | radicals formed | enthalpy of homolysis (kJ/mol) |
| --- | --- | --- |
| C-Cl | CC(C)[CH]CCF + [Cl] | 360 |
| C-C | C[CH]C + FCC[CH]Cl | 364 |
| C-C | [CH3] + C[CH]C(Cl)CCF | 367 |
| C-C | CC(C)[CH]Cl + [CH2]CF | 373 |
| C-C | [CH2]C(Cl)C(C)C + [CH2]F | 386 |
| C-H | C[C](C)C(Cl)CCF + [H] | 398 |
| C-H | CC(C)[C](Cl)CCF + [H] | 404 |
| C-H | CC(C)C(Cl)[CH]CF + [H] | 418 |
| C-H | CC(C)C(Cl)C[CH]F + [H] | 419 |
| C-H | [CH2]C(C)C(Cl)CCF + [H] | 426 |
| C-F | [CH2]CC(Cl)C(C)C + [F] | 476 |

**CC(Cl)CCC#N**

| bond | radicals formed | enthalpy of homolysis (kJ/mol) |
| --- | --- | --- |
| C-C | [CH2]C(C)Cl + [CH2]C#N | 349 |
| C-Cl | C[CH]CCC#N + [Cl] | 359 |
| C-C | C[CH]Cl + [CH2]CC#N | 375 |
| C-C | [CH3] + N#CCC[CH]Cl | 375 |
| C-H | CC(Cl)C[CH]C#N + [H] | 393 |
| C-H | C[C](Cl)CCC#N + [H] | 404 |
| C-H | CC(Cl)[CH]CC#N + [H] | 419 |
| C-H | [CH2]C(Cl)CCC#N + [H] | 426 |
| C-C | [CH2]CC(C)Cl + [C]#N | 508 |